**Bond lengths and angles (calculated, isolated molecules, atoms numbered as in the SMILES, hydrogens last)**

O=C(OCBr)OCc1ccc(Cl)cc1:

bond	length (Å)
O1=C2	1.200
C2-O3	1.348
O3-C4	1.399
C4-Br5	1.942
C2-O6	1.325
O6-C7	1.448
C7-C8	1.498
C8:C9	1.393
C9:C10	1.390
C10:C11	1.388
C11-Cl12	1.730
C11:C13	1.389
C13:C14	1.388
C14:C8	1.394

angle	value (degrees)
O1-C2-O3	125.4
O1-C2-O6	127.3
O3-C2-O6	107.3
C2-O3-C4	114.7
O3-C4-Br5	111.4
C2-O6-C7	114.5
O6-C7-C8	111.3
C7-C8-C9	120.8
C7-C8-C14	120.0
C9-C8-C14	119.2
C8-C9-C10	120.6
C9-C10-C11	119.1
C10-C11-Cl12	119.4
C10-C11-C13	121.3

C=C/C=C/CN:

bond	length (Å)
C1=C2	1.338
C2-C3	1.453
C3=C4	1.339
C4-C5	1.493
C5-N6	1.464

angle	value (degrees)
C1-C2-C3	123.7
C2-C3-C4	123.7
C3-C4-C5	124.0
C4-C5-N6	109.7

C=C/C=C\CN:

bond	length (Å)
C1=C2	1.339
C2-C3	1.455
C3=C4	1.342
C4-C5	1.495
C5-N6	1.465

angle	value (degrees)
C1-C2-C3	122.7
C2-C3-C4	126.8
C3-C4-C5	126.8
C4-C5-N6	109.2

c1ccc([C@H]2CN2c2ccco2)cc1:

bond	length (Å)
C1:C2	1.392
C2:C3	1.389
C3:C4	1.394
C4-C5	1.483
C5-C6	1.489
C6-N7	1.456
N7-C8	1.391
C8:C9	1.359
C9:C10	1.436
C10:C11	1.352
C11:O12	1.367
C4:C13	1.393
C13:C14	1.391
C14:C1	1.390
N7-C5	1.472
O12:C8	1.354

angle	value (degrees)
C2-C1-C14	119.7
C1-C2-C3	120.3
C2-C3-C4	120.2
C3-C4-C5	121.2
C3-C4-C13	119.3
C5-C4-C13	119.5
C4-C5-C6	122.1
C4-C5-N7	117.5
C6-C5-N7	58.9
C5-C6-N7	59.9
C6-N7-C8	115.9
C6-N7-C5	61.2
C8-N7-C5	116.1
N7-C8-C9	133.7

CC(=O)N[C@H]1C[C@@H](NCc2ncon2)SCC[C@@H]1C(C)(C)C:

bond	length (Å)
C1-C2	1.509
C2=O3	1.221
C2-N4	1.359
N4-C5	1.456
C5-C6	1.543
C6-C7	1.518
C7-N8	1.444
N8-C9	1.454
C9-C10	1.486
C10:N11	1.382
N11:C12	1.290
C12:O13	1.329
O13:N14	1.405
C7-S15	1.840
S15-C16	1.808
C16-C17	1.527
C17-C18	1.543
C18-C19	1.570
C19-C20	1.530
C19-C21	1.536
C19-C22	1.539
C18-C5	1.544
N14:C10	1.301

angle	value (degrees)
C1-C2-O3	122.0
C1-C2-N4	115.8
O3-C2-N4	122.1
C2-N4-C5	119.8
N4-C5-C6	108.7
N4-C5-C18	112.2
C6-C5-C18	112.6
C5-C6-C7	115.4
C6-C7-N8	108.5
C6-C7-S15	111.6
N8-C7-S15	115.0
C7-N8-C9	113.8
N8-C9-C10	109.1
C9-C10-N11	122.1

O=C(Nc1ccncc1)Nc1ccco1:

bond	length (Å)
O1=C2	1.211
C2-N3	1.371
N3-C4	1.395
C4:C5	1.396
C5:C6	1.384
C6:N7	1.336
N7:C8	1.334
C8:C9	1.390
C2-N10	1.392
N10-C11	1.385
C11:C12	1.358
C12:C13	1.431
C13:C14	1.355
C14:O15	1.358
C9:C4	1.393
O15:C11	1.368

angle	value (degrees)
O1-C2-N3	125.5
O1-C2-N10	120.9
N3-C2-N10	113.6
C2-N3-C4	127.3
N3-C4-C5	117.5
N3-C4-C9	124.6
C5-C4-C9	117.9
C4-C5-C6	119.1
C5-C6-N7	124.0
C6-N7-C8	115.9
N7-C8-C9	125.2
C8-C9-C4	117.8
C2-N10-C11	125.0
N10-C11-C12	132.1